Calculated conformers (isolated molecules, atoms numbered as in the SMILES, hydrogens last, machine-learned potential, ±0.1 kcal/mol)

**COc1ccc([C@H]2C[C@H]3CCC[C@@H]2C3)cc1**

conformer	shape	ΔE (kcal/mol)
1	C1-O2-C3-C4 -1°; C5-C6-C7-C8 18°; C8 on C9 axial; C7 on C13 axial	0.00
2	C1-O2-C3-C4 -1°; C5-C6-C7-C8 3°; C8 on C9 axial; C7 on C13 axial	0.09
3	C1-O2-C3-C4 -1°; C5-C6-C7-C8 -162°; C8 on C9 axial; C7 on C13 axial	0.13
4	C1-O2-C3-C4 -180°; C5-C6-C7-C8 0°; C8 on C9 axial; C7 on C13 axial	0.32

**C[P@](CC#Cc1cc([N+](=O)[O-])[nH]n1)c1c[nH]c(F)n1**

conformer	shape	ΔE (kcal/mol)
1	C1-P2-C3-C4 -50°; C7-C8-N9-O10 0°; C1-P2-C14-C15 -150°	0.00
2	C1-P2-C3-C4 -172°; C7-C8-N9-O10 0°; C1-P2-C14-C15 -138°	0.25
3	C1-P2-C3-C4 -171°; C7-C8-N9-O10 180°; C1-P2-C14-C15 -137°	0.29
4	C1-P2-C3-C4 69°; C7-C8-N9-O10 -180°; C1-P2-C14-C15 -132°	0.31
5	C1-P2-C3-C4 -171°; C7-C8-N9-O10 0°; C1-P2-C14-C15 -133°	0.35

**O=C(Cc1ccoc1)c1ccc(C(F)F)cn1**

conformer	shape	ΔE (kcal/mol)
1	O1-C2-C3-C4 98°; C2-C3-C4-C5 -69°; O1-C2-C9-C10 -9°; C11-C12-C13-F14 149°	0.00
2	O1-C2-C3-C4 -99°; C2-C3-C4-C5 74°; O1-C2-C9-C10 8°; C11-C12-C13-F14 -154°	0.01
3	O1-C2-C3-C4 98°; C2-C3-C4-C5 -69°; O1-C2-C9-C10 -8°; C11-C12-C13-F14 135°	0.31
4	O1-C2-C3-C4 -98°; C2-C3-C4-C5 70°; O1-C2-C9-C10 8°; C11-C12-C13-F14 -84°	0.33

**C=C[C@H]1CCC[C@H]2[C@H]3CNCC[C@@]123**

conformer	shape	ΔE (kcal/mol)
1	C1-C2-C3-C4 0°	0.00
2	C1-C2-C3-C4 -149°	0.88
3	C1-C2-C3-C4 -12°	2.82
4	C1-C2-C3-C4 123°	2.83
5	C1-C2-C3-C4 -10°	2.88